# Isomers of C6H7FO2, calculated (gas phase, 298.15 K, machine-learned potential, ±0.4 kcal/mol)

isomer: relative enthalpy (kcal/mol)
CC#CC[C@H](F)C(=O)O: 0.0
O=CC/C=C\C(=O)CF: 0.3
C#CCC[C@H](F)C(=O)O: 2.7
C#C[C@H](CCF)C(=O)O: 3.3
CC#CCOC(=O)CF: 14.2
C#CCCOC(=O)CF: 15.1